Conformers (calculated, gas phase, atoms numbered as in the SMILES, hydrogens last, from a machine-learned potential, ±0.1 kcal/mol)

**COc1ccnc(-c2ccc(C#N)cc2)n1**

{"conformer": "1", "shape": "C1-O2-C3-C4 -180°; N6-C7-C8-C9 180°", "relative_energy_kcal_per_mol": 0.00}
{"conformer": "2", "shape": "C1-O2-C3-C4 0°; N6-C7-C8-C9 180°", "relative_energy_kcal_per_mol": 3.67}

**CC(=O)OC[C@](N)(O)S**

{"conformer": "1", "shape": "C1-C2-O4-C5 177°; C2-O4-C5-C6 -106°; O4-C5-C6-N7 -56°; C5-C6-N7-H15 -61°; C5-C6-O8-H17 -177°", "relative_energy_kcal_per_mol": 0.00}
{"conformer": "2", "shape": "C1-C2-O4-C5 -178°; C2-O4-C5-C6 -90°; O4-C5-C6-N7 178°; C5-C6-N7-H15 -170°; C5-C6-O8-H17 32°; hydrogen bond O8-H···O3 2.10 Å", "relative_energy_kcal_per_mol": 0.71}
{"conformer": "3", "shape": "C1-C2-O4-C5 179°; C2-O4-C5-C6 69°; O4-C5-C6-N7 33°; C5-C6-N7-H15 175°; C5-C6-O8-H17 43°; hydrogen bond O8-H···O3 1.83 Å", "relative_energy_kcal_per_mol": 0.75}
{"conformer": "4", "shape": "C1-C2-O4-C5 180°; C2-O4-C5-C6 179°; O4-C5-C6-N7 66°; C5-C6-N7-H15 -173°; C5-C6-O8-H17 49°", "relative_energy_kcal_per_mol": 0.75}
{"conformer": "5", "shape": "C1-C2-O4-C5 174°; C2-O4-C5-C6 -109°; O4-C5-C6-N7 -60°; C5-C6-N7-H15 48°; C5-C6-O8-H17 87°", "relative_energy_kcal_per_mol": 0.77}